Reaction enthalpies from bond strengths (calculated, gas phase, 298.15 K, bond dissociation enthalpies in kJ/mol, machine-learned potential, ±2 kJ/mol):

CC(C)c1ncc(F)s1 + F → CC(C)F + Fc1cncs1
Broken: C-C in CC(C)c1ncc(F)s1 426.2, F-H in F 570.3
Formed: C-F in CC(C)F 482.4, C-H in Fc1cncs1 462.7
ΔH = 996.5 - 945.1 = 51.4 kJ/mol

CC(C)c1ncn[nH]1 + Cl → CC(C)(Cl)c1ncn[nH]1 + [H][H]
Broken: C-H in CC(C)c1ncn[nH]1 363.4, Cl-H in Cl 431.1
Formed: C-Cl in CC(C)(Cl)c1ncn[nH]1 308.0, H-H in [H][H] 435.4
ΔH = 794.5 - 743.4 = 51.1 kJ/mol